# Calculated enthalpies of isomers (gas phase, 298.15 K)

## C15H18BrN5OS (±0.014 eV)

isomer                                                          ΔH relative to the lowest isomer listed (eV)
N[C@@H]1CC[C@@H](Br)[C@@H]([C@H](Sc2cc[nH]n2)C(=O)c2ccnnc2)C1   0.074
N[C@@H]1CC[C@@H](Br)[C@@H]([C@@H](Sc2cc[nH]n2)C(=O)c2ccnnc2)C1  0.018
N[C@@H]1CC[C@@H](Br)[C@H]([C@@H](Sc2cc[nH]n2)C(=O)c2ccnnc2)C1   0.000
N[C@@H]1CC[C@H](Br)[C@@H]([C@@H](Sc2cc[nH]n2)C(=O)c2ccnnc2)C1   0.148

## C6H13N3O2 (±0.02 eV)

isomer                           ΔH relative to the lowest isomer listed (eV)
CC(=O)[C@@H](N)C(=O)NCCN         0.774
CN(C)[C@@H]1CCN([N+](=O)[O-])C1  4.898
CC[C@@H](N)C(=O)NCC(N)=O         0.000
CN(C)N1CC[C@@H]([N+](=O)[O-])C1  5.322

## C10H10O5S (±0.03 eV)

isomer                            ΔH relative to the lowest isomer listed (eV)
COc1ccc(C(=O)C(=O)S(C)(=O)=O)cc1  1.872
CS(=O)(=O)CC(=O)c1cccc(C(=O)O)c1  0.000
CS(=O)(=O)c1cccc(C(=O)CC(=O)O)c1  0.155

## C14H18O2 (±0.011 eV)

isomer                           ΔH relative to the lowest isomer listed (eV)
C=C[C@@H](CCO)O/C=C\c1ccc(C)cc1  0.000
C=C[C@@H](CCO)O/C=C/c1ccc(C)cc1  0.057

## C5H11N3 (±0.008 eV)

isomer                  ΔH relative to the lowest isomer listed (eV)
C1C[C@@H]2NNC[C@@H]2N1  0.000
C1C[C@@H]2NNC[C@H]2N1   0.716

## C9H8N6O4 (±0.04 eV)

isomer                                   ΔH relative to the lowest isomer listed (eV)
COC(=O)c1cncnc1Cn1cc([N+](=O)[O-])nn1    4.444
CC(=O)c1nc(C(N)=O)cn1C(=O)c1nnc(O)[nH]1  0.000
O[C@@H](c1ccon1)c1cc(COc2nnn[nH]2)no1    5.215